Calculated oxime formation with NO by substituent (isolated molecules, 298.15 K, ±2 kJ/mol)

substituent: molecule, product, reaction enthalpy (kJ/mol)
cyclopropyl: O=C(CO)CC1CC1, OCC(CC1CC1)=NO + O, -37.3
carbamoyl: NC(=O)CC(=O)CO, NC(=O)CC(CO)=NO + O, -45.3
methoxycarbonyl: COC(=O)CC(=O)CO, COC(=O)CC(CO)=NO + O, -48.6
phenyl: O=C(CO)Cc1ccccc1, OCC(Cc1ccccc1)=NO + O, -38.7
isopropenyl: C=C(C)CC(=O)CO, C=C(C)CC(CO)=NO + O, -37.3
methylsulfinyl: CS(=O)CC(=O)CO, CS(=O)CC(CO)=NO + O, -50.3
4-fluorophenyl: O=C(CO)Cc1ccc(F)cc1, OCC(Cc1ccc(F)cc1)=NO + O, -38.1
chloro: O=C(CO)CCl, OCC(CCl)=NO + O, -44.1
amino: NCC(=O)CO, NCC(CO)=NO + O, -42.4
4-cyanophenyl: N#Cc1ccc(CC(=O)CO)cc1, N#Cc1ccc(CC(CO)=NO)cc1 + O, -40.6
carboxy: O=C(O)CC(=O)CO, O=C(O)CC(CO)=NO + O, -49.7
acetoxy: CC(=O)OCC(=O)CO, CC(=O)OCC(CO)=NO + O, -37.7
silyl: O=C(CO)C[SiH3], OCC(C[SiH3])=NO + O, -38.1
propargyl: C#CCCC(=O)CO, C#CCCC(CO)=NO + O, -38.1
carboxymethyl: O=C(O)CCC(=O)CO, O=C(O)CCC(CO)=NO + O, -36.3
mercapto: O=C(CO)CS, OCC(CS)=NO + O, -43.2
ethyl: CCCC(=O)CO, CCCC(CO)=NO + O, -37.1
methylthio: CSCC(=O)CO, CSCC(CO)=NO + O, -37.7
ethynyl: C#CCC(=O)CO, C#CCC(CO)=NO + O, -39.6
4-(trifluoromethyl)phenyl: O=C(CO)Cc1ccc(C(F)(F)F)cc1, OCC(Cc1ccc(C(F)(F)F)cc1)=NO + O, -38.7
dimethylphosphino: CP(C)CC(=O)CO, CP(C)CC(CO)=NO + O, -36.6
hydroxymethyl: O=C(CO)CCO, OCCC(CO)=NO + O, -35.2
tert-butyl: CC(C)(C)CC(=O)CO, CC(C)(C)CC(CO)=NO + O, -34.8
trifluoromethoxy: O=C(CO)COC(F)(F)F, OCC(COC(F)(F)F)=NO + O, -41.7
fluoro: O=C(CO)CF, OCC(CF)=NO + O, -40.2
cyano: N#CCC(=O)CO, N#CCC(CO)=NO + O, -39.1
benzyl: O=C(CO)CCc1ccccc1, OCC(CCc1ccccc1)=NO + O, -35.1
aminomethyl: NCCC(=O)CO, NCCC(CO)=NO + O, -39.7
dihydroxyboryl: O=C(CO)CB(O)O, OCC(CB(O)O)=NO + O, -30.6
4-pyridyl: O=C(CO)Cc1ccncc1, OCC(Cc1ccncc1)=NO + O, -40.5
methoxy: COCC(=O)CO, COCC(CO)=NO + O, -41.3
H: CC(=O)CO, CC(CO)=NO + O, -39.3
methylsulfonyl: CS(=O)(=O)CC(=O)CO, CS(=O)(=O)CC(CO)=NO + O, -52.4
nitro: O=C(CO)C[N+](=O)[O-], O=[N+]([O-])CC(CO)=NO + O, -55.4
hydroxy: O=C(CO)CO, OCC(CO)=NO + O, -33.8
acetamido: CC(=O)NCC(=O)CO, CC(=O)NCC(CO)=NO + O, -44.2
isopropyl: CC(C)CC(=O)CO, CC(C)CC(CO)=NO + O, -37.6
vinyl: C=CCC(=O)CO, C=CCC(CO)=NO + O, -39.9
bromo: O=C(CO)CBr, OCC(CBr)=NO + O, -44.0
oxiranyl: O=C(CO)CC1CO1, OCC(CC1CO1)=NO + O, -46.0